**Bond dissociation enthalpies, calculated (isolated molecules, 298.15 K, machine-learned potential, ±0.5 kcal/mol)**

O=CCC1CNC(OC(F)(F)F)N1:

{"bond": "C-C", "radicals_formed": "[CH]=O + [CH2]C1CNC(OC(F)(F)F)N1", "bond_dissociation_enthalpy_kcal_per_mol": 84.7}
{"bond": "C-C", "radicals_formed": "[CH2]C=O + FC(F)(F)OC1N[CH]CN1", "bond_dissociation_enthalpy_kcal_per_mol": 78.0}
{"bond": "C-O", "radicals_formed": "O=CCC1CN[CH]N1 + [O]C(F)(F)F", "bond_dissociation_enthalpy_kcal_per_mol": 99.3}
{"bond": "C-O", "radicals_formed": "[O]C1NCC(CC=O)N1 + F[C](F)F", "bond_dissociation_enthalpy_kcal_per_mol": 103.5}
{"bond": "C-F", "radicals_formed": "O=CCC1CNC(O[C](F)F)N1 + [F]", "bond_dissociation_enthalpy_kcal_per_mol": 127.7}
{"bond": "C-H", "radicals_formed": "O=[C]CC1CNC(OC(F)(F)F)N1 + [H]", "bond_dissociation_enthalpy_kcal_per_mol": 90.0}
{"bond": "C-H", "radicals_formed": "O=C[CH]C1CNC(OC(F)(F)F)N1 + [H]", "bond_dissociation_enthalpy_kcal_per_mol": 92.6}
{"bond": "C-H", "radicals_formed": "O=CC[C]1CNC(OC(F)(F)F)N1 + [H]", "bond_dissociation_enthalpy_kcal_per_mol": 93.1}
{"bond": "C-H", "radicals_formed": "O=CCC1[CH]NC(OC(F)(F)F)N1 + [H]", "bond_dissociation_enthalpy_kcal_per_mol": 92.3}
{"bond": "N-H", "radicals_formed": "O=CCC1C[N]C(OC(F)(F)F)N1 + [H]", "bond_dissociation_enthalpy_kcal_per_mol": 97.5}
{"bond": "C-H", "radicals_formed": "O=CCC1CN[C](OC(F)(F)F)N1 + [H]", "bond_dissociation_enthalpy_kcal_per_mol": 94.5}
{"bond": "N-H", "radicals_formed": "O=CCC1CNC(OC(F)(F)F)[N]1 + [H]", "bond_dissociation_enthalpy_kcal_per_mol": 98.3}

OCC(F)Cl:

{"bond": "C-O", "radicals_formed": "[OH] + [CH2]C(F)Cl", "bond_dissociation_enthalpy_kcal_per_mol": 95.2}
{"bond": "C-C", "radicals_formed": "[CH2]O + F[CH]Cl", "bond_dissociation_enthalpy_kcal_per_mol": 89.3}
{"bond": "C-F", "radicals_formed": "OC[CH]Cl + [F]", "bond_dissociation_enthalpy_kcal_per_mol": 112.6}
{"bond": "C-Cl", "radicals_formed": "OC[CH]F + [Cl]", "bond_dissociation_enthalpy_kcal_per_mol": 86.4}
{"bond": "O-H", "radicals_formed": "[O]CC(F)Cl + [H]", "bond_dissociation_enthalpy_kcal_per_mol": 107.4}
{"bond": "C-H", "radicals_formed": "O[CH]C(F)Cl + [H]", "bond_dissociation_enthalpy_kcal_per_mol": 95.0}
{"bond": "C-H", "radicals_formed": "OC[C](F)Cl + [H]", "bond_dissociation_enthalpy_kcal_per_mol": 100.0}

C=C(C)C1CCCC1:

{"bond": "C-C", "radicals_formed": "C=[C]C1CCCC1 + [CH3]", "bond_dissociation_enthalpy_kcal_per_mol": 98.7}
{"bond": "C-C", "radicals_formed": "C=[C]C + [CH]1CCCC1", "bond_dissociation_enthalpy_kcal_per_mol": 94.4}
{"bond": "C-H", "radicals_formed": "[CH]=C(C)C1CCCC1 + [H]", "bond_dissociation_enthalpy_kcal_per_mol": 111.7}
{"bond": "C-H", "radicals_formed": "[CH2]C(=C)C1CCCC1 + [H]", "bond_dissociation_enthalpy_kcal_per_mol": 88.6}
{"bond": "C-H", "radicals_formed": "C=C(C)[C]1CCCC1 + [H]", "bond_dissociation_enthalpy_kcal_per_mol": 81.7}
{"bond": "C-H", "radicals_formed": "C=C(C)C1[CH]CCC1 + [H]", "bond_dissociation_enthalpy_kcal_per_mol": 96.4}
{"bond": "C-H", "radicals_formed": "C=C(C)C1C[CH]CC1 + [H]", "bond_dissociation_enthalpy_kcal_per_mol": 96.5}

CS(=O)(=O)c1cc(N)cc(CO)n1:

{"bond": "C-S", "radicals_formed": "[CH3] + Nc1cc(CO)nc([S](=O)=O)c1", "bond_dissociation_enthalpy_kcal_per_mol": 73.0}
{"bond": "C-S", "radicals_formed": "C[S](=O)=O + Nc1c[c]nc(CO)c1", "bond_dissociation_enthalpy_kcal_per_mol": 77.9}
{"bond": "C-N", "radicals_formed": "CS(=O)(=O)c1c[c]cc(CO)n1 + [NH2]", "bond_dissociation_enthalpy_kcal_per_mol": 108.4}
{"bond": "C-C", "radicals_formed": "CS(=O)(=O)c1cc(N)c[c]n1 + [CH2]O", "bond_dissociation_enthalpy_kcal_per_mol": 98.6}
{"bond": "C-O", "radicals_formed": "[CH2]c1cc(N)cc(S(C)(=O)=O)n1 + [OH]", "bond_dissociation_enthalpy_kcal_per_mol": 84.8}
{"bond": "C-H", "radicals_formed": "[CH2]S(=O)(=O)c1cc(N)cc(CO)n1 + [H]", "bond_dissociation_enthalpy_kcal_per_mol": 104.7}
{"bond": "C-H", "radicals_formed": "CS(=O)(=O)c1[c]c(N)cc(CO)n1 + [H]", "bond_dissociation_enthalpy_kcal_per_mol": 117.0}
{"bond": "N-H", "radicals_formed": "CS(=O)(=O)c1cc([NH])cc(CO)n1 + [H]", "bond_dissociation_enthalpy_kcal_per_mol": 98.6}
{"bond": "C-H", "radicals_formed": "CS(=O)(=O)c1cc(N)[c]c(CO)n1 + [H]", "bond_dissociation_enthalpy_kcal_per_mol": 114.5}
{"bond": "C-H", "radicals_formed": "CS(=O)(=O)c1cc(N)cc([CH]O)n1 + [H]", "bond_dissociation_enthalpy_kcal_per_mol": 80.3}
{"bond": "O-H", "radicals_formed": "CS(=O)(=O)c1cc(N)cc(C[O])n1 + [H]", "bond_dissociation_enthalpy_kcal_per_mol": 105.7}

COC(=O)c1ccc(C=O)nn1:

{"bond": "C-O", "radicals_formed": "[CH3] + [O]C(=O)c1ccc(C=O)nn1", "bond_dissociation_enthalpy_kcal_per_mol": 89.5}
{"bond": "C-O", "radicals_formed": "C[O] + O=[C]c1ccc(C=O)nn1", "bond_dissociation_enthalpy_kcal_per_mol": 101.7}
{"bond": "C-C", "radicals_formed": "CO[C]=O + O=Cc1cc[c]nn1", "bond_dissociation_enthalpy_kcal_per_mol": 100.9}
{"bond": "C-C", "radicals_formed": "COC(=O)c1cc[c]nn1 + [CH]=O", "bond_dissociation_enthalpy_kcal_per_mol": 94.7}
{"bond": "C-H", "radicals_formed": "[CH2]OC(=O)c1ccc(C=O)nn1 + [H]", "bond_dissociation_enthalpy_kcal_per_mol": 99.5}
{"bond": "C-H", "radicals_formed": "COC(=O)c1[c]cc(C=O)nn1 + [H]", "bond_dissociation_enthalpy_kcal_per_mol": 114.0}
{"bond": "C-H", "radicals_formed": "COC(=O)c1c[c]c(C=O)nn1 + [H]", "bond_dissociation_enthalpy_kcal_per_mol": 114.0}
{"bond": "C-H", "radicals_formed": "COC(=O)c1ccc([C]=O)nn1 + [H]", "bond_dissociation_enthalpy_kcal_per_mol": 94.2}